Bond dissociation enthalpies (calculated, gas phase, 298.15 K, ±0.02 eV)

OCCC=CC1CC1:

bond  radicals formed         bond dissociation enthalpy (eV)
C-O   [OH] + [CH2]CC=CC1CC1   4.172
C-C   [CH2]O + [CH2]C=CC1CC1  3.106
C-C   [CH2]CO + [CH]=CC1CC1   4.427
C-C   [CH]=CCCO + [CH]1CC1    4.808
O-H   [O]CCC=CC1CC1 + [H]     4.620
C-H   O[CH]CC=CC1CC1 + [H]    4.138
C-H   OC[CH]C=CC1CC1 + [H]    3.761
C-H   OCC[C]=CC1CC1 + [H]     4.704
C-H   OCCC=[C]C1CC1 + [H]     4.667
C-H   OCCC=C[C]1CC1 + [H]     4.197
C-H   OCCC=CC1[CH]C1 + [H]    4.678

OCCC=Cc1ccncc1:

bond  radicals formed            bond dissociation enthalpy (eV)
C-O   [OH] + [CH2]CC=Cc1ccncc1   4.130
C-C   [CH2]O + [CH2]C=Cc1ccncc1  2.978
C-C   [CH2]CO + [CH]=Cc1ccncc1   4.439
C-C   [CH]=CCCO + [c]1ccncc1     5.044
O-H   [O]CCC=Cc1ccncc1 + [H]     4.591
C-H   O[CH]CC=Cc1ccncc1 + [H]    4.118
C-H   OC[CH]C=Cc1ccncc1 + [H]    3.619
C-H   OCC[C]=Cc1ccncc1 + [H]     4.684
C-H   OCCC=[C]c1ccncc1 + [H]     4.549
C-H   OCCC=Cc1[c]cncc1 + [H]     4.880
C-H   OCCC=Cc1c[c]ncc1 + [H]     4.665